Computed conformers (isolated molecules, atoms numbered as in the SMILES, hydrogens last, ±0.4 kJ/mol)

C=CCN/C=C\c1ccc(N)cc1

| conformer | shape | relative energy (kJ/mol) |
| --- | --- | --- |
| 1 | C1-C2-C3-N4 0°; C2-C3-N4-C5 -74°; C3-N4-C5-C6 151°; C5-C6-C7-C8 36°; C9-C10-N11-H24 155° | 0.0 |
| 2 | C1-C2-C3-N4 1°; C2-C3-N4-C5 -75°; C3-N4-C5-C6 151°; C5-C6-C7-C8 36°; C9-C10-N11-H24 -156° | 0.3 |
| 3 | C1-C2-C3-N4 -120°; C2-C3-N4-C5 -170°; C3-N4-C5-C6 -151°; C5-C6-C7-C8 148°; C9-C10-N11-H24 -28° | 2.3 |
| 4 | C1-C2-C3-N4 7°; C2-C3-N4-C5 -170°; C3-N4-C5-C6 -152°; C5-C6-C7-C8 -34°; C9-C10-N11-H24 27° | 3.5 |

ONc1cc(Nc2ccc(F)cn2)c2ccccc2n1

| conformer | shape | relative energy (kJ/mol) |
| --- | --- | --- |
| 1 | H21-O1-N2-C3 -127°; O1-N2-C3-C4 36°; C4-C5-N6-C7 -13°; C5-N6-C7-C8 -33° | 0.0 |
| 2 | H21-O1-N2-C3 -6°; O1-N2-C3-C4 -169°; C4-C5-N6-C7 -9°; C5-N6-C7-C8 -39°; hydrogen bond O1-H···N20 1.89 Å | 0.7 |
| 3 | H21-O1-N2-C3 -7°; O1-N2-C3-C4 -169°; C4-C5-N6-C7 3°; C5-N6-C7-C8 180°; hydrogen bond O1-H···N20 1.89 Å | 2.8 |

C=C(C)[C@H](F)Cc1ccc(N)cc1

| conformer | shape | relative energy (kJ/mol) |
| --- | --- | --- |
| 1 | C1-C2-C4-F5 -132°; C2-C4-C6-C7 -68°; C4-C6-C7-C8 -84°; C9-C10-N11-H24 -27° | 0.0 |
| 2 | C1-C2-C4-F5 -132°; C2-C4-C6-C7 -67°; C4-C6-C7-C8 -79°; C9-C10-N11-H24 155° | 0.2 |
| 3 | C1-C2-C4-F5 -122°; C2-C4-C6-C7 -173°; C4-C6-C7-C8 100°; C9-C10-N11-H24 28° | 2.4 |
| 4 | C1-C2-C4-F5 8°; C2-C4-C6-C7 53°; C4-C6-C7-C8 -109°; C9-C10-N11-H24 -157° | 2.7 |
| 5 | C1-C2-C4-F5 33°; C2-C4-C6-C7 -60°; C4-C6-C7-C8 -78°; C9-C10-N11-H24 -156° | 2.7 |